# Reaction thermochemistry, computed (isolated molecules, 298.15 K, machine-learned potential, ±0.6 kcal/mol)

reaction                                                                  ΔH (kcal/mol)  ΔG (kcal/mol)
CC(=O)ONCCCl + chlorine, ClCl ⇌ CC(=O)ONC(Cl)CCl + hydrogen chloride, Cl  -31.2          -30.2
CC(=O)ONCCCl + chlorine, ClCl ⇌ CC(=O)ONCC(Cl)Cl + hydrogen chloride, Cl  -26.0          -25.3
CC(=O)ONCCCl + water, O ⇌ CC(=O)ONCCO + hydrogen chloride, Cl             3.1            4.7
CC(=O)ONCCCl ⇌ C=CNOC(C)=O + hydrogen chloride, Cl                        12.7           2.4